Conformers, computed (gas phase, atoms numbered as in the SMILES, hydrogens last, from a machine-learned potential, ±0.1 kcal/mol)

**C=CCc1cccc(/C=C/C#N)c1**

conformer  shape                                                    ΔE (kcal/mol)
1          C1-C2-C3-C4 -118°; C2-C3-C4-C5 -136°; C7-C8-C9-C10 178°  0.00
2          C1-C2-C3-C4 1°; C2-C3-C4-C5 86°; C7-C8-C9-C10 179°       0.02
3          C1-C2-C3-C4 0°; C2-C3-C4-C5 93°; C7-C8-C9-C10 -174°      0.03
4          C1-C2-C3-C4 0°; C2-C3-C4-C5 89°; C7-C8-C9-C10 -8°        0.06
5          C1-C2-C3-C4 119°; C2-C3-C4-C5 126°; C7-C8-C9-C10 8°      0.08

**C=CCc1cccc(/C=C/C(=C)C)c1**

conformer  shape                                                                         ΔE (kcal/mol)
1          C1-C2-C3-C4 0°; C2-C3-C4-C5 -89°; C7-C8-C9-C10 4°; C9-C10-C11-C12 179°        0.00
2          C1-C2-C3-C4 118°; C2-C3-C4-C5 127°; C7-C8-C9-C10 -168°; C9-C10-C11-C12 -179°  0.06
3          C1-C2-C3-C4 -120°; C2-C3-C4-C5 63°; C7-C8-C9-C10 -174°; C9-C10-C11-C12 -180°  0.08
4          C1-C2-C3-C4 121°; C2-C3-C4-C5 -68°; C7-C8-C9-C10 5°; C9-C10-C11-C12 -180°     0.18

**C=CCc1cccc(/C=C/C(=O)OC)c1**

conformer  shape                                                                                            ΔE (kcal/mol)
1          C1-C2-C3-C4 0°; C2-C3-C4-C5 -91°; C7-C8-C9-C10 176°; C9-C10-C11-O12 0°; C10-C11-O13-C14 -180°    0.00
2          C1-C2-C3-C4 1°; C2-C3-C4-C5 -90°; C7-C8-C9-C10 1°; C9-C10-C11-O12 1°; C10-C11-O13-C14 -180°      0.02
3          C1-C2-C3-C4 118°; C2-C3-C4-C5 -63°; C7-C8-C9-C10 178°; C9-C10-C11-O12 0°; C10-C11-O13-C14 -180°  0.08
4          C1-C2-C3-C4 -121°; C2-C3-C4-C5 66°; C7-C8-C9-C10 2°; C9-C10-C11-O12 1°; C10-C11-O13-C14 -180°    0.16

**C=CCc1cccc(/C=C\C(=O)OC)c1**

conformer  shape                                                                                                ΔE (kcal/mol)
1          C1-C2-C3-C4 -4°; C2-C3-C4-C5 -105°; C7-C8-C9-C10 138°; C9-C10-C11-O12 -12°; C10-C11-O13-C14 178°     0.00
2          C1-C2-C3-C4 -120°; C2-C3-C4-C5 58°; C7-C8-C9-C10 174°; C9-C10-C11-O12 -2°; C10-C11-O13-C14 179°      0.02
3          C1-C2-C3-C4 119°; C2-C3-C4-C5 -64°; C7-C8-C9-C10 151°; C9-C10-C11-O12 -2°; C10-C11-O13-C14 178°      0.12
4          C1-C2-C3-C4 -121°; C2-C3-C4-C5 88°; C7-C8-C9-C10 -150°; C9-C10-C11-O12 1°; C10-C11-O13-C14 -179°     0.12
5          C1-C2-C3-C4 119°; C2-C3-C4-C5 116°; C7-C8-C9-C10 -144°; C9-C10-C11-O12 -136°; C10-C11-O13-C14 -178°  0.25